## Boat cut from diamond, C12H22, heated, 1.5 ps at each temperature, calculated

| temperature (K) | bonds left from before heating | pieces | outcome |
| --- | --- | --- | --- |
| 300 | 100% | 1 | holds its shape |
| 700 | 100% | 1 | holds its shape |
| 1100 | 100% | 1 | holds its shape |
| 1600 | 100% | 1 | holds its shape |
| 2200 | 100% | 1 | bends but holds |

Relaxed (Å):
C -3.66 -0.03 0.04
C -2.81 -0.89 -0.88
C -2.80 0.89 0.90
C -1.86 -0.03 -1.72
C -1.86 1.72 0.04
C -0.96 0.85 -0.85
C 0.08 0.05 -0.04
C 0.98 -0.83 -0.92
C 0.98 0.93 0.82
C 1.92 0.00 -1.79
C 1.93 1.80 -0.02
C 2.78 0.93 -0.93
H -4.33 0.59 -0.58
H -4.30 -0.65 0.66
H -3.45 -1.49 -1.54
H -2.23 -1.61 -0.29
H -3.44 1.55 1.50
H -2.23 0.29 1.61
H -1.27 -0.66 -2.39
H -2.46 0.62 -2.35
H -1.27 2.40 0.66
H -2.46 2.36 -0.62
H -0.42 1.52 -1.52
H -0.46 -0.62 0.63
H 0.39 -1.50 -1.54
H 1.58 -1.46 -0.27
H 0.40 1.56 1.50
H 1.59 0.28 1.46
H 2.56 -0.66 -2.38
H 1.35 0.60 -2.51
H 2.56 2.39 0.64
H 1.35 2.50 -0.62
H 3.45 0.32 -0.32
H 3.42 1.55 -1.56

## Chain link cut from silicon, H98Si70, heated, 1.5 ps at each temperature

temperature (K)  bonds left from before heating  pieces  outcome
300              100%                            1       holds its shape
700              100%                            1       holds its shape
1100             100%                            1       bends but holds
1600             100%                            1       bends but holds
2200             100%                            1       bends but holds

## Giraffe cut from silicon carbide, C23H58Si24, heated, 1.5 ps at each temperature

temperature (K),bonds left from before heating,pieces,outcome
300,100%,1,holds its shape
700,100%,1,holds its shape
1100,100%,1,holds its shape
1600,100%,1,holds its shape
2200,99%,1,holds its shape

## House cut from diamond, C28H24, heated, 1.5 ps at each temperature

temperature (K),bonds left from before heating,pieces,outcome
300,100%,1,holds its shape
700,100%,1,holds its shape
1100,100%,1,holds its shape
1600,100%,1,holds its shape
2200,98%,1,holds its shape

## Mushroom cut from diamond, C22H28, heated, 1.5 ps at each temperature

| temperature (K) | bonds left from before heating | pieces | outcome |
| --- | --- | --- | --- |
| 300 | 100% | 1 | holds its shape |
| 700 | 100% | 1 | holds its shape |
| 1100 | 100% | 1 | holds its shape |
| 1600 | 100% | 1 | holds its shape |
| 2200 | 100% | 1 | holds its shape |

## Starfish cut from gold, Au44

Root-mean-square spreads of the atoms along three axes (Å): as cut 5.0 × 4.4 × 1.2, relaxed 3.9 × 2.8 × 1.6

Energy released: 25.0 eV, error not measured